Computed conformers of NC[C@@H]1CC[C@@H]1[C@@H]1CO1 (isolated molecules, atoms numbered as in the SMILES, hydrogens last, from a machine-learned potential, ±0.004 eV)

conformer,shape,ΔE (eV)
1,H10-N1-C2-C3 -90°; N1-C2-C3-C4 170°; C5-C6-C7-C8 27°; hydrogen bond N1-H···O9 2.26 Å,0.000
2,H10-N1-C2-C3 63°; N1-C2-C3-C4 173°; C5-C6-C7-C8 41°,0.008
3,H10-N1-C2-C3 175°; N1-C2-C3-C4 -71°; C5-C6-C7-C8 33°,0.038
4,H10-N1-C2-C3 60°; N1-C2-C3-C4 41°; C5-C6-C7-C8 36°; hydrogen bond N1-H···O9 2.09 Å,0.057
5,H10-N1-C2-C3 178°; N1-C2-C3-C4 -179°; C5-C6-C7-C8 42°,0.061